**Bond dissociation enthalpy by substituent (calculated, gas phase, 298.15 K, ±1.8 kJ/mol)**

substituent	molecule	product	bond dissociation enthalpy (kJ/mol)
methoxymethyl	COCC(N)CS	COC[CH]N + [CH2]S	324
carboxymethyl	NC(CS)CC(=O)O	N[CH]CC(=O)O + [CH2]S	325
carboxy	NC(CS)C(=O)O	N[CH]C(=O)O + [CH2]S	276
allyl	C=CCC(N)CS	C=CC[CH]N + [CH2]S	325
nitro	NC(CS)[N+](=O)[O-]	N[CH][N+](=O)[O-] + [CH2]S	297
2-oxopropyl	CC(=O)CC(N)CS	CC(=O)C[CH]N + [CH2]S	323
fluoromethyl	NC(CF)CS	N[CH]CF + [CH2]S	318
cyanomethyl	N#CCC(N)CS	N#CC[CH]N + [CH2]S	325
H	NCCS	[CH2]N + [CH2]S	323
aminomethyl	NCC(N)CS	N[CH]CN + [CH2]S	321
ethyl	CCC(N)CS	CC[CH]N + [CH2]S	326